Relaxed molecules: calculated positions (Å); atoms in the order of the SMILES, hydrogens last

CC#C[C@H](C=O)/C=C\c1ccc(F)cc1

26
CC#C[C@H](C=O)/C=C\c1ccc(F)cc1
C 1.358 -4.005 -1.002
C 1.205 -2.810 -0.179
C 1.062 -1.821 0.498
C 0.886 -0.643 1.354
C 1.824 -0.784 2.549
O 1.486 -0.637 3.694
C -0.538 -0.437 1.788
C -1.412 0.407 1.230
C -1.195 1.269 0.057
C -1.761 2.548 0.041
C -1.582 3.404 -1.037
C -0.838 2.959 -2.115
F -0.664 3.777 -3.165
C -0.282 1.694 -2.152
C -0.467 0.851 -1.063
H 2.278 -3.960 -1.580
H 0.524 -4.101 -1.694
H 1.390 -4.897 -0.380
H 1.239 0.236 0.802
H 2.864 -1.040 2.283
H -0.841 -1.005 2.658
H -2.384 0.496 1.699
H -2.343 2.879 0.891
H -2.009 4.395 -1.052
H 0.271 1.376 -3.024
H -0.067 -0.153 -1.100

CS(=O)(=O)c1cc(Br)n[nH]1

15
CS(=O)(=O)c1cc(Br)n[nH]1
C 1.011 -1.619 1.217
S -0.222 -0.384 1.457
O -1.464 -1.038 1.714
O 0.303 0.608 2.351
C -0.323 0.410 -0.098
C -0.920 0.062 -1.291
C -0.615 1.150 -2.126
Br -1.117 1.356 -3.906
N 0.100 2.088 -1.516
N 0.274 1.608 -0.281
H 1.938 -1.143 0.911
H 0.660 -2.327 0.472
H 1.132 -2.109 2.182
H -1.495 -0.817 -1.515
H 0.739 2.152 0.427

C=C[C@H](OC)OC/C=C\S(C)(=O)=O

27
C=C[C@H](OC)OC/C=C\S(C)(=O)=O
C 2.111 2.390 2.254
C 1.807 1.099 2.162
C 0.632 0.544 1.414
O 1.010 -0.498 0.537
C 2.008 -0.129 -0.404
O -0.028 1.584 0.753
C -1.273 1.182 0.188
C -1.094 0.861 -1.266
C -1.483 -0.216 -1.949
S -2.336 -1.612 -1.297
C -1.023 -2.735 -0.934
O -3.114 -2.154 -2.372
O -2.969 -1.266 -0.057
H 2.971 2.717 2.820
H 1.502 3.139 1.770
H 2.416 0.348 2.652
H -0.057 0.052 2.106
H 2.981 -0.017 0.077
H 1.751 0.801 -0.910
H 2.055 -0.935 -1.132
H -1.939 2.042 0.275
H -1.706 0.353 0.740
H -0.572 1.631 -1.826
H -1.288 -0.314 -3.009
H -0.353 -2.265 -0.217
H -0.510 -2.984 -1.860
H -1.499 -3.619 -0.516

C#CC/C=C\C(=O)Cc1ccc([N+](=O)[O-])cc1

28
C#CC/C=C\C(=O)Cc1ccc([N+](=O)[O-])cc1
C -4.587 3.727 1.611
C -3.519 3.171 1.643
C -2.235 2.475 1.675
C -2.338 1.070 1.146
C -1.357 0.155 1.147
C -0.002 0.388 1.685
O 0.364 1.463 2.122
C 0.946 -0.800 1.637
C 1.328 -1.096 0.210
C 0.936 -2.278 -0.416
C 1.275 -2.531 -1.739
C 2.011 -1.579 -2.424
N 2.378 -1.839 -3.822
O 3.038 -0.989 -4.400
O 1.998 -2.888 -4.320
C 2.415 -0.389 -1.835
C 2.066 -0.156 -0.514
H -5.524 4.226 1.588
H -1.836 2.462 2.689
H -1.496 3.030 1.093
H -3.296 0.786 0.729
H -1.557 -0.825 0.734
H 1.824 -0.544 2.228
H 0.462 -1.672 2.078
H 0.366 -3.012 0.137
H 0.984 -3.442 -2.237
H 2.986 0.323 -2.408
H 2.367 0.767 -0.035